# Computed electron affinities of radicals (isolated molecules, 298.15 K, machine-learned potential, ±2 kJ/mol)

radical	anion	electron affinity (kJ/mol)
CSC1[CH]C(=O)N(CO)C1	CSC1[CH-]C(=O)N(CO)C1	199.8
CSC1CC(=O)N(C[O])C1	CSC1CC(=O)N(C[O-])C1	266.4
CSC1[CH]C(=O)N(Cc2ccccc2)C1	CSC1[CH-]C(=O)N(Cc2ccccc2)C1	192.1
CSC1[CH]C(=O)N(F)C1	CSC1[CH-]C(=O)N(F)C1	241.2